Conformers of CC(=O)N[C@H]1C[C@@H]2[C@H](N)C[C@H](Oc3noc(NN)n3)CC[C@@H]2N1 (computed, gas phase, atoms numbered as in the SMILES, hydrogens last, ±0.4 kJ/mol)

{"conformer": "1", "shape": "C1-C2-N4-C5 178°; C2-N4-C5-C6 -61°; C7-C8-N9-H33 -60°; C10-C11-O12-C13 80°; C11-O12-C13-N14 1°", "energy_above_the_lowest_kj_per_mol": 0.0}
{"conformer": "2", "shape": "C1-C2-N4-C5 -12°; C2-N4-C5-C6 165°; C7-C8-N9-H33 59°; C10-C11-O12-C13 156°; C11-O12-C13-N14 -2°", "energy_above_the_lowest_kj_per_mol": 0.7}
{"conformer": "3", "shape": "C1-C2-N4-C5 -179°; C2-N4-C5-C6 89°; C7-C8-N9-H33 58°; C10-C11-O12-C13 81°; C11-O12-C13-N14 1°", "energy_above_the_lowest_kj_per_mol": 1.3}
{"conformer": "4", "shape": "C1-C2-N4-C5 171°; C2-N4-C5-C6 70°; C7-C8-N9-H33 -176°; C10-C11-O12-C13 80°; C11-O12-C13-N14 1°", "energy_above_the_lowest_kj_per_mol": 2.7}
{"conformer": "5", "shape": "C1-C2-N4-C5 172°; C2-N4-C5-C6 68°; C7-C8-N9-H33 -164°; C10-C11-O12-C13 75°; C11-O12-C13-N14 -165°", "energy_above_the_lowest_kj_per_mol": 4.4}